**Calculated conformers (gas phase, atoms numbered as in the SMILES, hydrogens last, ±0.004 eV)**

O=C(O)[C@]12OCN[C@@H]1NC[C@H]1NCN[C@H]12:

{"conformer": "1", "shape": "O1-C2-O3-H16 178°; O1-C2-C4-O5 -42°; C2 on C4 axial; O5 on C4 equatorial; N7 on C8 equatorial; N12 on C11 equatorial; N14 on C15 axial; hydrogen bond O3-H···N9 1.69 Å", "delta_e_ev": 0.000}
{"conformer": "2", "shape": "O1-C2-O3-H16 -1°; O1-C2-C4-O5 -131°", "delta_e_ev": 0.006}
{"conformer": "3", "shape": "O1-C2-O3-H16 1°; O1-C2-C4-O5 39°; hydrogen bond N7-H···O1 2.30 Å", "delta_e_ev": 0.018}
{"conformer": "4", "shape": "O1-C2-O3-H16 -177°; O1-C2-C4-O5 -106°; hydrogen bond O3-H···N7 1.79 Å", "delta_e_ev": 0.066}
{"conformer": "5", "shape": "O1-C2-O3-H16 171°; O1-C2-C4-O5 -176°; hydrogen bond O3-H···O5 1.85 Å", "delta_e_ev": 0.078}

O=C(O)[C@H]1[C@H](CCc2cncs2)CCCC[C@H]1O:

{"conformer": "1", "shape": "O1-C2-O3-H19 1°; O1-C2-C4-C5 -77°; C4-C5-C6-C7 -65°; C5-C6-C7-C8 177°; C6-C7-C8-C9 107°; hydrogen bond O18-H···O1 2.08 Å", "delta_e_ev": 0.000}
{"conformer": "2", "shape": "O1-C2-O3-H19 1°; O1-C2-C4-C5 -75°; C4-C5-C6-C7 -66°; C5-C6-C7-C8 176°; C6-C7-C8-C9 -120°; hydrogen bond O18-H···O1 1.93 Å", "delta_e_ev": 0.028}
{"conformer": "3", "shape": "O1-C2-O3-H19 1°; O1-C2-C4-C5 -73°; C4-C5-C6-C7 -65°; C5-C6-C7-C8 -178°; C6-C7-C8-C9 -109°", "delta_e_ev": 0.030}
{"conformer": "4", "shape": "O1-C2-O3-H19 2°; O1-C2-C4-C5 -90°; C4-C5-C6-C7 86°; C5-C6-C7-C8 -170°; C6-C7-C8-C9 119°; hydrogen bond O18-H···O1 2.10 Å", "delta_e_ev": 0.045}
{"conformer": "5", "shape": "O1-C2-O3-H19 -1°; O1-C2-C4-C5 117°; C4-C5-C6-C7 164°; C5-C6-C7-C8 -60°; C6-C7-C8-C9 111°", "delta_e_ev": 0.055}

O=C(O)[C@H]1[C@@H](CCc2cncs2)CCCC[C@H]1O:

{"conformer": "1", "shape": "O1-C2-O3-H19 0°; O1-C2-C4-C5 -111°; C4-C5-C6-C7 -54°; C5-C6-C7-C8 -52°; C6-C7-C8-C9 114°; hydrogen bond O18-H···O1 2.18 Å", "delta_e_ev": 0.000}
{"conformer": "2", "shape": "O1-C2-O3-H19 -1°; O1-C2-C4-C5 -3°; C4-C5-C6-C7 -57°; C5-C6-C7-C8 -55°; C6-C7-C8-C9 115°", "delta_e_ev": 0.011}
{"conformer": "3", "shape": "O1-C2-O3-H19 0°; O1-C2-C4-C5 72°; C4-C5-C6-C7 -54°; C5-C6-C7-C8 -52°; C6-C7-C8-C9 115°", "delta_e_ev": 0.062}
{"conformer": "4", "shape": "O1-C2-O3-H19 -176°; O1-C2-C4-C5 -5°; C4-C5-C6-C7 -63°; C5-C6-C7-C8 79°; C6-C7-C8-C9 -128°; hydrogen bond O3-H···O18 1.91 Å", "delta_e_ev": 0.076}
{"conformer": "5", "shape": "O1-C2-O3-H19 -175°; O1-C2-C4-C5 -3°; C4-C5-C6-C7 -57°; C5-C6-C7-C8 -172°; C6-C7-C8-C9 -9°; hydrogen bond O3-H···O18 1.89 Å", "delta_e_ev": 0.108}

O=C(O)[C@H]1[C@@H](CCc2cncs2)CCCC[C@@H]1O:

{"conformer": "1", "shape": "O1-C2-O3-H19 -1°; O1-C2-C4-C5 -136°; C4-C5-C6-C7 -62°; C5-C6-C7-C8 -176°; C6-C7-C8-C9 117°; hydrogen bond O18-H···O1 2.08 Å", "delta_e_ev": 0.000}
{"conformer": "2", "shape": "O1-C2-O3-H19 1°; O1-C2-C4-C5 -91°; C4-C5-C6-C7 -164°; C5-C6-C7-C8 58°; C6-C7-C8-C9 -123°", "delta_e_ev": 0.026}
{"conformer": "3", "shape": "O1-C2-O3-H19 -2°; O1-C2-C4-C5 15°; C4-C5-C6-C7 -64°; C5-C6-C7-C8 84°; C6-C7-C8-C9 -124°", "delta_e_ev": 0.043}
{"conformer": "4", "shape": "O1-C2-O3-H19 0°; O1-C2-C4-C5 -87°; C4-C5-C6-C7 -168°; C5-C6-C7-C8 178°; C6-C7-C8-C9 119°", "delta_e_ev": 0.062}
{"conformer": "5", "shape": "O1-C2-O3-H19 -1°; O1-C2-C4-C5 -96°; C4-C5-C6-C7 -92°; C5-C6-C7-C8 -59°; C6-C7-C8-C9 -65°; hydrogen bond O18-H···O1 2.00 Å", "delta_e_ev": 0.080}

O=C(O)[C@H]1[C@@H](OCO)COC[C@@H]1Oc1cccc(F)c1:

{"conformer": "1", "shape": "O1-C2-O3-H21 0°; O1-C2-C4-C5 60°; C4-C5-O6-C7 -138°; C5-O6-C7-O8 -69°; O6-C7-O8-H26 -68°; C2 on C4 equatorial; O6 on C5 axial; O13 on C12 equatorial", "delta_e_ev": 0.000}
{"conformer": "2", "shape": "O1-C2-O3-H21 0°; O1-C2-C4-C5 -114°; C4-C5-O6-C7 -148°; C5-O6-C7-O8 -72°; O6-C7-O8-H26 -66°; C2 on C4 equatorial; O6 on C5 axial; O13 on C12 equatorial", "delta_e_ev": 0.007}
{"conformer": "3", "shape": "O1-C2-O3-H21 179°; O1-C2-C4-C5 23°; C4-C5-O6-C7 -122°; C5-O6-C7-O8 104°; O6-C7-O8-H26 -66°; C2 on C4 equatorial; O6 on C5 axial; O13 on C12 equatorial; hydrogen bond O8-H···O1 1.94 Å", "delta_e_ev": 0.040}
{"conformer": "4", "shape": "O1-C2-O3-H21 0°; O1-C2-C4-C5 -87°; C4-C5-O6-C7 -88°; C5-O6-C7-O8 128°; O6-C7-O8-H26 -67°; C2 on C4 equatorial; O6 on C5 axial; O13 on C12 equatorial; hydrogen bond O8-H···O1 1.96 Å", "delta_e_ev": 0.053}
{"conformer": "5", "shape": "O1-C2-O3-H21 -179°; O1-C2-C4-C5 12°; C4-C5-O6-C7 -97°; C5-O6-C7-O8 91°; O6-C7-O8-H26 -85°; hydrogen bond O8-H···O1 1.94 Å", "delta_e_ev": 0.081}

O=C(O)[C@@H]1[C@H](OCO)COC[C@@H]1Oc1cccc(F)c1:

{"conformer": "1", "shape": "O1-C2-O3-H21 0°; O1-C2-C4-C5 70°; C4-C5-O6-C7 76°; C5-O6-C7-O8 65°; O6-C7-O8-H26 66°; C2 on C4 axial; O6 on C5 equatorial; O13 on C12 equatorial", "delta_e_ev": 0.000}
{"conformer": "2", "shape": "O1-C2-O3-H21 1°; O1-C2-C4-C5 56°; C4-C5-O6-C7 138°; C5-O6-C7-O8 -71°; O6-C7-O8-H26 -66°; C2 on C4 axial; O6 on C5 equatorial; O13 on C12 equatorial", "delta_e_ev": 0.010}
{"conformer": "3", "shape": "O1-C2-O3-H21 0°; O1-C2-C4-C5 -110°; C4-C5-O6-C7 71°; C5-O6-C7-O8 64°; O6-C7-O8-H26 67°; C2 on C4 axial; O6 on C5 equatorial; O13 on C12 equatorial", "delta_e_ev": 0.045}
{"conformer": "4", "shape": "O1-C2-O3-H21 0°; O1-C2-C4-C5 -107°; C4-C5-O6-C7 73°; C5-O6-C7-O8 65°; O6-C7-O8-H26 67°; C2 on C4 axial; O6 on C5 equatorial; O13 on C12 equatorial", "delta_e_ev": 0.048}
{"conformer": "5", "shape": "O1-C2-O3-H21 0°; O1-C2-C4-C5 54°; C4-C5-O6-C7 167°; C5-O6-C7-O8 -161°; O6-C7-O8-H26 -65°; C2 on C4 axial; O6 on C5 equatorial; O13 on C12 equatorial", "delta_e_ev": 0.152}